Distorted molecules: calculated positions (Å) and forces (eV/Å, ±0.009); atoms in the order of the SMILES, hydrogens last

Cc1cccc(CC(=O)O)c1

Energy above the relaxed shape: 1.20 eV

atom x y z Fx Fy Fz
C1 -1.40 2.25 -1.59 0.41 -3.28 -0.89
C2 -0.38 1.07 -1.24 -7.99 2.02 2.77
C3 0.76 0.98 -1.80 4.53 1.21 -2.10
C4 1.66 0.06 -1.30 5.04 -0.06 -3.37
C5 1.38 -0.89 -0.42 -1.01 -2.03 2.21
C6 0.07 -0.83 0.12 -0.19 -1.16 0.89
C7 -0.31 -1.86 1.16 0.70 1.42 1.23
C8 -0.17 -1.24 2.56 0.94 0.44 0.62
O9 -1.03 -0.66 3.21 1.15 -0.96 -1.03
O10 1.15 -1.34 3.02 -1.82 1.26 1.71
C11 -0.83 0.15 -0.24 1.56 0.02 -1.02
H12 -1.27 3.10 -1.01 0.42 1.44 1.18
H13 -1.22 2.48 -2.63 -0.06 0.38 -0.46
H14 -2.44 1.90 -1.50 0.46 0.08 0.04
H15 1.07 1.74 -2.51 0.03 -0.48 0.08
H16 2.72 0.04 -1.80 -1.98 0.16 0.96
H17 2.08 -1.72 -0.10 -0.88 1.45 -0.53
H18 -1.32 -2.15 1.14 -1.32 -0.44 -0.50
H19 0.34 -2.72 1.08 0.27 -0.47 0.05
H20 1.13 -0.86 3.92 0.13 -1.12 -2.14
H21 -1.82 0.18 0.15 -0.38 0.12 0.29

C=C[C@H](C=O)S/C=C\C#CC

Energy above the relaxed shape: 2.10 eV

atom x y z Fx Fy Fz
C1 -3.29 2.16 0.05 -6.59 1.19 0.61
C2 -2.31 1.83 -0.66 5.69 -1.96 -3.02
C3 -0.86 1.84 -0.15 -0.89 1.15 -0.78
C4 0.09 2.61 -1.14 -5.11 -4.06 -0.29
O5 0.85 3.38 -0.76 4.00 3.74 1.24
S6 -0.32 0.14 -0.13 1.99 -0.34 0.95
C7 1.39 0.44 0.54 -1.75 -0.10 -0.63
C8 2.29 -0.51 0.83 -1.30 -1.36 -0.25
C9 1.92 -1.90 0.68 -1.71 -6.02 -1.37
C10 1.54 -3.13 0.44 3.10 9.77 1.77
C11 1.24 -4.47 0.31 2.60 0.35 -9.54
H12 -3.20 2.60 0.99 0.17 0.48 1.62
H13 -4.36 2.11 -0.37 1.86 0.05 0.82
H14 -2.41 1.41 -1.65 -0.26 0.03 -0.08
H15 -0.87 2.36 0.81 0.43 -0.33 0.13
H16 -0.15 2.32 -2.17 0.48 0.12 -0.52
H17 1.53 1.49 0.70 0.44 0.31 0.08
H18 3.24 -0.31 1.25 0.45 0.40 0.16
H19 2.15 -5.05 -0.11 -1.33 0.85 0.64
H20 0.46 -4.55 -0.49 0.34 -0.39 0.89
H21 1.01 -4.85 1.12 -2.59 -3.90 7.57